**Tautomeric equilibria, computed (gas phase, 298.15 K, ±1.5 kJ/mol)**

tautomer A: tautomer B, ΔH (A to B) (kJ/mol), ΔG (A to B) (kJ/mol)
C=C(O)OCC(C)OC: COC(C)COC(C)=O, -110.4, -109.1
COC(O)=COO: COC(=O)COO, -103.5, -101.0